Bond dissociation enthalpy by substituent, computed (gas phase, 298.15 K, ±0.02 eV):

substituent: molecule, product, bond dissociation enthalpy (eV)
cyclopropyl: c1cc(NCC2CC2)cc(C2CC2)c1, [CH](Nc1cccc(C2CC2)c1)C1CC1 + [H], 3.909
ethyl: CCc1cccc(NCC2CC2)c1, CCc1cccc(N[CH]C2CC2)c1 + [H], 3.911
vinyl: C=Cc1cccc(NCC2CC2)c1, C=Cc1cccc(N[CH]C2CC2)c1 + [H], 3.917
carbamoyl: NC(=O)c1cccc(NCC2CC2)c1, NC(=O)c1cccc(N[CH]C2CC2)c1 + [H], 3.917
hydroxy: Oc1cccc(NCC2CC2)c1, Oc1cccc(N[CH]C2CC2)c1 + [H], 3.917
benzyl: c1ccc(Cc2cccc(NCC3CC3)c2)cc1, [CH](Nc1cccc(Cc2ccccc2)c1)C1CC1 + [H], 3.922
carboxy: O=C(O)c1cccc(NCC2CC2)c1, O=C(O)c1cccc(N[CH]C2CC2)c1 + [H], 3.926
cyano: N#Cc1cccc(NCC2CC2)c1, N#Cc1cccc(N[CH]C2CC2)c1 + [H], 3.939

dimethylamino: CC(=O)CC(=O)NCN(C)C, [CH2]C(C)=O + CN(C)CN[C]=O, 3.576
methylthio: CSCNC(=O)CC(C)=O, CSCN[C]=O + [CH2]C(C)=O, 3.587
methoxycarbonyl: COC(=O)CNC(=O)CC(C)=O, COC(=O)CN[C]=O + [CH2]C(C)=O, 3.597
phenyl: CC(=O)CC(=O)NCc1ccccc1, [CH2]C(C)=O + O=[C]NCc1ccccc1, 3.609
carboxy: CC(=O)CC(=O)NCC(=O)O, [CH2]C(C)=O + O=[C]NCC(=O)O, 3.611
2-thienyl: CC(=O)CC(=O)NCc1cccs1, [CH2]C(C)=O + O=[C]NCc1cccs1, 3.622
hydroxymethyl: CC(=O)CC(=O)NCCO, [CH2]C(C)=O + O=[C]NCCO, 3.653
2-hydroxyethyl: CC(=O)CC(=O)NCCCO, [CH2]C(C)=O + O=[C]NCCCO, 3.682

cyclopropyl: O=C(CC1CC1)c1cccc(Br)c1, O=C(CC1CC1)c1cc[c]c(Br)c1 + [H], 4.950
acetoxy: CC(=O)OCC(=O)c1cccc(Br)c1, CC(=O)OCC(=O)c1cc[c]c(Br)c1 + [H], 4.952
H: CC(=O)c1cccc(Br)c1, CC(=O)c1cc[c]c(Br)c1 + [H], 4.952
mercapto: O=C(CS)c1cccc(Br)c1, O=C(CS)c1cc[c]c(Br)c1 + [H], 4.952
formyl: O=CCC(=O)c1cccc(Br)c1, O=CCC(=O)c1cc[c]c(Br)c1 + [H], 4.953
hydroxymethyl: O=C(CCO)c1cccc(Br)c1, O=C(CCO)c1cc[c]c(Br)c1 + [H], 4.953
methoxycarbonyl: COC(=O)CC(=O)c1cccc(Br)c1, COC(=O)CC(=O)c1cc[c]c(Br)c1 + [H], 4.954
methylsulfonyl: CS(=O)(=O)CC(=O)c1cccc(Br)c1, CS(=O)(=O)CC(=O)c1cc[c]c(Br)c1 + [H], 4.956